Computed acidities (gas phase, 298.15 K, ±3 kJ/mol)

CP(C)C=NOC(=O)C[Si](C)(C)C

ion formed,atom,deprotonation enthalpy (kJ/mol)
CP(C)C=NOC(=O)[CH-][Si](C)(C)C,C,1486.4

CP(C)C=NOC(=O)Cc1ccc([N+](=O)[O-])cc1

ion formed,atom,deprotonation enthalpy (kJ/mol)
CP(C)C=NOC(=O)[CH-]c1ccc([N+](=O)[O-])cc1,C,1389.2

CS(=O)(=O)C=NOC(=O)Cc1ccc(Cl)cc1

ion formed,atom,deprotonation enthalpy (kJ/mol)
CS(=O)(=O)C=NOC(=O)[CH-]c1ccc(Cl)cc1,C,1388.8
[CH2-]S(=O)(=O)C=NOC(=O)Cc1ccc(Cl)cc1,C,1453.3

CS(=O)(=O)CC(=O)ON=C[SiH3]

ion formed,atom,deprotonation enthalpy (kJ/mol)
CS(=O)(=O)[CH-]C(=O)ON=C[SiH3],C,1406.8
[CH2-]S(=O)(=O)CC(=O)ON=C[SiH3],C,1504.4

CS(=O)(=O)CC(=O)ON=Cc1ccc(C#N)cc1

ion formed,atom,deprotonation enthalpy (kJ/mol)
CS(=O)(=O)[CH-]C(=O)ON=Cc1ccc(C#N)cc1,C,1385.6
[CH2-]S(=O)(=O)CC(=O)ON=Cc1ccc(C#N)cc1,C,1477.3

CS(=O)C=NOC(=O)CS(C)=O

ion formed,atom,deprotonation enthalpy (kJ/mol)
CS(=O)C=NOC(=O)[CH-]S(C)=O,C,1405.7
[CH2-]S(=O)C=NOC(=O)CS(C)=O,C,1486.6
[CH2-]S(=O)CC(=O)ON=CS(C)=O,C,1502.8